## Reaction thermochemistry, calculated (isolated molecules, 298.15 K, ±0.03 eV)

reaction: type; reaction enthalpy (eV)
CCCC(=O)NO + chlorine, ClCl ⇌ O=C(CCCCl)NO + hydrogen chloride, Cl: chlorination of a saturated carbon; -1.294
2-acetylthiophene, CC(=O)c1cccs1 + hydroxylamine, NO ⇌ CC(=NO)c1cccs1 + water, O: oxime formation; -0.429
NC(=O)c1coc(S)n1 + nitric acid, O[N+](=O)[O-] ⇌ NC(=O)c1nc(S)oc1[N+](=O)[O-] + water, O: nitration of the aromatic ring with nitric acid; -0.680
C=COC(=O)CN(C)C + methane, C ⇌ C=COC=O + CCN(C)C: exchange of groups with methane; 0.368
C=CC(Cl)N=C=O + hydrogen chloride, Cl ⇌ O=C=NC(Cl)CCCl: addition of hydrogen chloride to the C=C bond; -0.721
CSc1snnc1Br + hydrogen peroxide, OO ⇌ CS(=O)c1snnc1Br + water, O: oxidation of the sulfur atom with hydrogen peroxide; -2.072